Computed conformers (gas phase, atoms numbered as in the SMILES, hydrogens last, ±0.004 eV):

**CN(C)CC(=O)[C@H](O)C(=O)O**

| conformer | shape | relative energy (eV) |
| --- | --- | --- |
| 1 | C1-N2-C4-C5 74°; N2-C4-C5-O6 -129°; C4-C5-C7-O8 -172°; C5-C7-O8-H21 -6°; C5-C7-C9-O10 -58°; hydrogen bond O8-H···O6 1.95 Å; hydrogen bond O11-H···O8 1.89 Å | 0.000 |
| 2 | C1-N2-C4-C5 164°; N2-C4-C5-O6 3°; C4-C5-C7-O8 -175°; C5-C7-O8-H21 -2°; C5-C7-C9-O10 -63°; hydrogen bond O8-H···O6 1.91 Å; hydrogen bond O11-H···O8 1.90 Å | 0.063 |
| 3 | C1-N2-C4-C5 -65°; N2-C4-C5-O6 4°; C4-C5-C7-O8 -171°; C5-C7-O8-H21 -4°; C5-C7-C9-O10 -62°; hydrogen bond O8-H···O6 1.92 Å; hydrogen bond O11-H···O8 1.90 Å | 0.071 |
| 4 | C1-N2-C4-C5 65°; N2-C4-C5-O6 2°; C4-C5-C7-O8 -5°; C5-C7-O8-H21 -136°; C5-C7-C9-O10 136°; hydrogen bond O8-H···O10 2.02 Å; hydrogen bond O11-H···O6 1.83 Å | 0.111 |
| 5 | C1-N2-C4-C5 69°; N2-C4-C5-O6 -136°; C4-C5-C7-O8 -157°; C5-C7-O8-H21 -35°; C5-C7-C9-O10 105° | 0.169 |

**CN(C)CC(=O)[C@H](O)C1CC1**

| conformer | shape | relative energy (eV) |
| --- | --- | --- |
| 1 | C1-N2-C4-C5 -166°; N2-C4-C5-O6 -144°; C4-C5-C7-O8 -180°; C5-C7-O8-H21 -4°; C5-C7-C9-C10 146°; hydrogen bond O8-H···O6 1.97 Å | 0.000 |
| 2 | C1-N2-C4-C5 71°; N2-C4-C5-O6 -129°; C4-C5-C7-O8 7°; C5-C7-O8-H21 -45°; C5-C7-C9-C10 166°; hydrogen bond O8-H···N2 1.95 Å | 0.021 |
| 3 | C1-N2-C4-C5 168°; N2-C4-C5-O6 119°; C4-C5-C7-O8 9°; C5-C7-O8-H21 34°; C5-C7-C9-C10 156°; hydrogen bond O8-H···N2 1.93 Å | 0.047 |
| 4 | C1-N2-C4-C5 -62°; N2-C4-C5-O6 -7°; C4-C5-C7-O8 -180°; C5-C7-O8-H21 1°; C5-C7-C9-C10 145°; hydrogen bond O8-H···O6 1.96 Å | 0.090 |